**Computed conformers (gas phase, atoms numbered as in the SMILES, hydrogens last, ±0.4 kJ/mol)**

CS[C@@H]1Nc2c(CC[C@H](N)[C@@H]3N[C@@H]3C(=O)O)cc(Cl)cc21

conformer  shape                                                                                                                          ΔE (kJ/mol)
1          C1-S2-C3-N4 57°; C5-C6-C7-C8 15°; C6-C7-C8-C9 81°; C7-C8-C9-N10 -65°; C8-C9-N10-H32 172°; hydrogen bond N4-H···O15 2.20 Å      0.0
2          C1-S2-C3-N4 -71°; C5-C6-C7-C8 95°; C6-C7-C8-C9 -54°; C7-C8-C9-N10 -57°; C8-C9-N10-H32 -168°; hydrogen bond N10-H···O15 2.13 Å  0.0
3          C1-S2-C3-N4 -80°; C5-C6-C7-C8 58°; C6-C7-C8-C9 86°; C7-C8-C9-N10 -55°; C8-C9-N10-H32 -55°                                      4.0
4          C1-S2-C3-N4 56°; C5-C6-C7-C8 90°; C6-C7-C8-C9 178°; C7-C8-C9-N10 -174°; C8-C9-N10-H32 -176°                                    5.1
5          C1-S2-C3-N4 174°; C5-C6-C7-C8 -64°; C6-C7-C8-C9 -60°; C7-C8-C9-N10 -60°; C8-C9-N10-H32 -73°; hydrogen bond N10-H···O15 2.09 Å  7.4

CS[C@@H]1Nc2c(CC[C@H](N)[C@@H]3N[C@H]3C(=O)O)cc(Cl)cc21

conformer  shape                                                                                                                                                                                            ΔE (kJ/mol)
1          C1-S2-C3-N4 55°; C5-C6-C7-C8 96°; C6-C7-C8-C9 -54°; C7-C8-C9-N10 -57°; C8-C9-N10-H32 -169°                                                                                                       0.0
2          C1-S2-C3-N4 55°; C5-C6-C7-C8 99°; C6-C7-C8-C9 -167°; C7-C8-C9-N10 177°; C8-C9-N10-H32 140°; hydrogen bond N4-H···O15 2.10 Å; hydrogen bond N12-H···N10 2.24 Å; hydrogen bond O16-H···N12 1.99 Å  3.3
3          C1-S2-C3-N4 170°; C5-C6-C7-C8 133°; C6-C7-C8-C9 -64°; C7-C8-C9-N10 76°; C8-C9-N10-H32 -59°; hydrogen bond N12-H···O15 2.27 Å                                                                     10.4
4          C1-S2-C3-N4 56°; C5-C6-C7-C8 91°; C6-C7-C8-C9 178°; C7-C8-C9-N10 -173°; C8-C9-N10-H32 -59°                                                                                                       17.7
5          C1-S2-C3-N4 -73°; C5-C6-C7-C8 -55°; C6-C7-C8-C9 -56°; C7-C8-C9-N10 -61°; C8-C9-N10-H32 74°                                                                                                       19.0